**Computed isomers (gas phase, 298.15 K)**

**C15H20O (±3 kJ/mol)**

{"isomer": "COc1ccc([C@H]2C[C@@H]3CCC[C@H]2C3)cc1", "relative_enthalpy_kj_per_mol": 65.2}
{"isomer": "C=C(C)[C@@H]1CC[C@@H](Oc2ccccc2)CC1", "relative_enthalpy_kj_per_mol": 93.9}
{"isomer": "C=CC[C@@H]1CC[C@@H](Oc2ccccc2)CC1", "relative_enthalpy_kj_per_mol": 102.8}
{"isomer": "C=C[C@@H]1CC[C@@H](c2ccc(OC)cc2)CC1", "relative_enthalpy_kj_per_mol": 113.7}
{"isomer": "C=C(C)[C@H]1CC[C@H](c2ccc(OC)cc2)C1", "relative_enthalpy_kj_per_mol": 127.4}
{"isomer": "COc1ccc(/C(=C\\C(C)C)C2CC2)cc1", "relative_enthalpy_kj_per_mol": 206.1}
{"isomer": "CC(=O)[C@@H]1CC[C@@H](Cc2ccccc2)CC1", "relative_enthalpy_kj_per_mol": 6.4}
{"isomer": "CC(C)(C)/C=C/[C@H]1C[C@H]1Oc1ccccc1", "relative_enthalpy_kj_per_mol": 195.2}
{"isomer": "c1ccc(C[C@@H]2CC[C@@H]([C@H]3CO3)CC2)cc1", "relative_enthalpy_kj_per_mol": 124.5}
{"isomer": "CC(=O)C[C@H]1CC[C@@H](Cc2ccccc2)C1", "relative_enthalpy_kj_per_mol": 28.0}
{"isomer": "Cc1ccc([C@@H]2CC[C@@H](C(C)=O)CC2)cc1", "relative_enthalpy_kj_per_mol": 0.0}
{"isomer": "COc1ccc([C@H]2CC[C@@H]2C2CCC2)cc1", "relative_enthalpy_kj_per_mol": 226.2}

**C12H13F3N4O2S (±1.3 kJ/mol)**

{"isomer": "CCO[C@H](c1cnncn1)[C@@H](Cc1ccsn1)OC(F)(F)F", "relative_enthalpy_kj_per_mol": 0.6}
{"isomer": "CCO[C@H](c1cnncn1)[C@H](Cc1ccsn1)OC(F)(F)F", "relative_enthalpy_kj_per_mol": 0.0}